**Computed conformers of COC(=O)N1CCO[C@@H](OC)C1 (gas phase, atoms numbered as in the SMILES, hydrogens last, ±0.4 kJ/mol)**

{"conformer": "1", "shape": "C1-O2-C3-O4 -2°; O2-C3-N5-C6 -172°; O8-C9-O10-C11 -62°", "delta_e_kj_per_mol": 0.0}
{"conformer": "2", "shape": "C1-O2-C3-O4 1°; O2-C3-N5-C6 -10°; O8-C9-O10-C11 -62°", "delta_e_kj_per_mol": 2.3}
{"conformer": "3", "shape": "C1-O2-C3-O4 1°; O2-C3-N5-C6 -172°; O8-C9-O10-C11 -65°", "delta_e_kj_per_mol": 3.2}
{"conformer": "4", "shape": "C1-O2-C3-O4 0°; O2-C3-N5-C6 0°; O8-C9-O10-C11 -67°", "delta_e_kj_per_mol": 10.4}